# Tautomers, computed (gas phase, 298.15 K, machine-learned potential, ±0.02 eV)

tautomer A,tautomer B,ΔH (A to B) (eV),ΔG (A to B) (eV)
COC(=O)COC(=O)NCCl,COC(=O)COC(O)=NCCl,0.823,0.840
COC(=O)COC(=O)NCCl,COC(O)=COC(O)=NCCl,2.049,2.039
COC(=O)COC(=O)NCCl,COC(O)=COC(=O)NCCl,1.223,1.222
COC(=O)COC(=O)NCN,COC(=O)COC(O)=NCN,0.746,0.788
COC(=O)COC(=O)NCN,COC(O)=COC(O)=NCN,1.797,1.855
COC(=O)COC(=O)NCN,COC(O)=COC(=O)NCN,1.208,1.219